**Bond dissociation enthalpies, computed (isolated molecules, 298.15 K, some bonds left out, ±0.02 eV)**

CCCC=CBr

bond,radicals formed,bond dissociation enthalpy (eV)
C-H,CCCC=[C]Br + [H],4.713
C-H,CCC[C]=CBr + [H],4.587
C-H,[CH2]CCC=CBr + [H],4.398
C-C,[CH2]CC + [CH]=CBr,4.359
C-H,C[CH]CC=CBr + [H],4.292
C-C,[CH3] + [CH2]CC=CBr,3.906
C-H,CC[CH]C=CBr + [H],3.708
C-Br,[CH]=CCCC + [Br],3.517
C-C,[CH2]C + [CH2]C=CBr,3.185

CCCC=CC(=O)OC

bond,radicals formed,bond dissociation enthalpy (eV)
C-H,CCCC=[C]C(=O)OC + [H],4.892
C-H,CCC[C]=CC(=O)OC + [H],4.706
C-C,[CH]=CCCC + CO[C]=O,4.625
C-C,[CH2]CC + [CH]=CC(=O)OC,4.473
C-H,[CH2]CCC=CC(=O)OC + [H],4.400
C-O,CCCC=C[C]=O + C[O],4.314
C-H,C[CH]CC=CC(=O)OC + [H],4.297
C-H,[CH2]OC(=O)C=CCCC + [H],4.289
C-C,[CH3] + [CH2]CC=CC(=O)OC,3.904
C-O,CCCC=CC([O])=O + [CH3],3.791
C-H,CC[CH]C=CC(=O)OC + [H],3.620
C-C,[CH2]C + [CH2]C=CC(=O)OC,3.150

CCCC=CC(=O)OO

bond,radicals formed,bond dissociation enthalpy (eV)
C-H,CCCC=[C]C(=O)OO + [H],4.935
C-H,CCC[C]=CC(=O)OO + [H],4.721
C-C,[CH2]CC + [CH]=CC(=O)OO,4.529
C-H,[CH2]CCC=CC(=O)OO + [H],4.405
C-H,C[CH]CC=CC(=O)OO + [H],4.298
O-H,CCCC=CC(=O)O[O] + [H],4.218
C-C,[CH3] + [CH2]CC=CC(=O)OO,3.922
C-H,CC[CH]C=CC(=O)OO + [H],3.622
C-O,CCCC=C[C]=O + [O]O,3.560
C-C,[CH2]C + [CH2]C=CC(=O)OO,3.165
O-O,CCCC=CC([O])=O + [OH],1.998

CCCC=CC(C)(C)C

bond,radicals formed,bond dissociation enthalpy (eV)
C-H,CCCC=[C]C(C)(C)C + [H],4.692
C-H,CCC[C]=CC(C)(C)C + [H],4.663
C-H,[CH2]C(C)(C)C=CCCC + [H],4.437
C-H,[CH2]CCC=CC(C)(C)C + [H],4.389
C-C,[CH2]CC + [CH]=CC(C)(C)C,4.344
C-H,C[CH]CC=CC(C)(C)C + [H],4.290
C-C,[CH]=CCCC + C[C](C)C,4.246
C-C,[CH3] + [CH2]CC=CC(C)(C)C,3.889
C-H,CC[CH]C=CC(C)(C)C + [H],3.717
C-C,[CH2]C + [CH2]C=CC(C)(C)C,3.231
C-C,CCCC=C[C](C)C + [CH3],3.182

CCCC=CC(C)C

bond,radicals formed,bond dissociation enthalpy (eV)
C-H,CCCC=[C]C(C)C + [H],4.708
C-H,CCC[C]=CC(C)C + [H],4.690
C-H,[CH2]C(C)C=CCCC + [H],4.416
C-H,[CH2]CCC=CC(C)C + [H],4.389
C-C,[CH2]CC + [CH]=CC(C)C,4.363
C-C,[CH]=CCCC + C[CH]C,4.304
C-H,C[CH]CC=CC(C)C + [H],4.291
C-C,[CH3] + [CH2]CC=CC(C)C,3.889
C-H,CC[CH]C=CC(C)C + [H],3.713
C-H,CCCC=C[C](C)C + [H],3.610
C-C,C[CH]C=CCCC + [CH3],3.230
C-C,[CH2]C + [CH2]C=CC(C)C,3.220

CCCC=CC=O

bond,radicals formed,bond dissociation enthalpy (eV)
C-H,CCCC=[C]C=O + [H],4.885
C-H,CCC[C]=CC=O + [H],4.696
C-C,[CH2]CC + [CH]=CC=O,4.462
C-H,[CH2]CCC=CC=O + [H],4.407
C-H,C[CH]CC=CC=O + [H],4.309
C-C,[CH]=CCCC + [CH]=O,4.264
C-H,CCCC=C[C]=O + [H],3.914
C-C,[CH3] + [CH2]CC=CC=O,3.908
C-H,CC[CH]C=CC=O + [H],3.593
C-C,[CH2]C + [CH2]C=CC=O,3.133

CCCC=CCC(C)=O

bond,radicals formed,bond dissociation enthalpy (eV)
C-H,CCCC=[C]CC(C)=O + [H],4.714
C-H,CCC[C]=CCC(C)=O + [H],4.692
C-H,[CH2]CCC=CCC(C)=O + [H],4.388
C-C,[CH2]CC + [CH]=CCC(C)=O,4.374
C-H,C[CH]CC=CCC(C)=O + [H],4.289
C-H,[CH2]C(=O)CC=CCCC + [H],4.168
C-C,[CH]=CCCC + [CH2]C(C)=O,4.122
C-C,[CH3] + [CH2]CC=CCC(C)=O,3.898
C-H,CC[CH]C=CCC(C)=O + [H],3.700
C-C,CCCC=CC[C]=O + [CH3],3.650
C-H,CCCC=C[CH]C(C)=O + [H],3.472
C-C,[CH2]C + [CH2]C=CCC(C)=O,3.222
C-C,[CH2]C=CCCC + C[C]=O,2.974

CCCC=CCCl

bond,radicals formed,bond dissociation enthalpy (eV)
C-H,CCCC=[C]CCl + [H],4.715
C-H,CCC[C]=CCCl + [H],4.703
C-C,[CH2]CC + [CH]=CCCl,4.415
C-H,[CH2]CCC=CCCl + [H],4.395
C-C,[CH]=CCCC + [CH2]Cl,4.326
C-H,C[CH]CC=CCCl + [H],4.290
C-C,[CH3] + [CH2]CC=CCCl,3.898
C-H,CC[CH]C=CCCl + [H],3.698
C-H,CCCC=C[CH]Cl + [H],3.650
C-C,[CH2]C + [CH2]C=CCCl,3.215
C-Cl,[CH2]C=CCCC + [Cl],3.033